Conformers (calculated, isolated molecules, atoms numbered as in the SMILES, hydrogens last, ±0.4 kJ/mol)

C=C[C@@H](O)[C@H](O)CS(C)(=O)=O

{"conformer": "1", "shape": "C1-C2-C3-O4 129°; C2-C3-O4-H16 164°; C2-C3-C5-O6 -171°; C3-C5-O6-H18 -178°; C3-C5-C7-S8 -172°; hydrogen bond O4-H···O6 2.10 Å; hydrogen bond O6-H···O10 1.97 Å", "energy_above_the_lowest_kj_per_mol": 0.0}
{"conformer": "2", "shape": "C1-C2-C3-O4 126°; C2-C3-O4-H16 164°; C2-C3-C5-O6 -172°; C3-C5-O6-H18 -179°; C3-C5-C7-S8 -169°; hydrogen bond O4-H···O6 2.10 Å; hydrogen bond O6-H···O11 2.02 Å", "energy_above_the_lowest_kj_per_mol": 1.3}
{"conformer": "3", "shape": "C1-C2-C3-O4 132°; C2-C3-O4-H16 -67°; C2-C3-C5-O6 -175°; C3-C5-O6-H18 44°; C3-C5-C7-S8 63°; hydrogen bond O6-H···O4 2.12 Å", "energy_above_the_lowest_kj_per_mol": 2.5}
{"conformer": "4", "shape": "C1-C2-C3-O4 121°; C2-C3-O4-H16 71°; C2-C3-C5-O6 -65°; C3-C5-O6-H18 -173°; C3-C5-C7-S8 -171°; hydrogen bond O6-H···O11 1.98 Å", "energy_above_the_lowest_kj_per_mol": 2.7}
{"conformer": "5", "shape": "C1-C2-C3-O4 1°; C2-C3-O4-H16 -169°; C2-C3-C5-O6 64°; C3-C5-O6-H18 -178°; C3-C5-C7-S8 -164°; hydrogen bond O6-H···O10 2.06 Å", "energy_above_the_lowest_kj_per_mol": 4.8}

c1cnc2cnc3ccc(Cc4cncnn4)cc3c2c1

{"conformer": "1", "shape": "C9-C10-C11-C12 122°; C10-C11-C12-C13 -88°", "energy_above_the_lowest_kj_per_mol": 0.0}
{"conformer": "2", "shape": "C9-C10-C11-C12 -119°; C10-C11-C12-C13 86°", "energy_above_the_lowest_kj_per_mol": 0.0}
{"conformer": "3", "shape": "C9-C10-C11-C12 -63°; C10-C11-C12-C13 -61°", "energy_above_the_lowest_kj_per_mol": 1.8}